Calculated tautomers (isolated molecules, 298.15 K, from a machine-learned potential, ±0.5 kcal/mol)

{"tautomer_a": "C=C(O)Oc1cccnc1CN", "tautomer_b": "CC(=O)Oc1cccnc1CN", "delta_h_a_to_b_kcal_per_mol": -20.5, "delta_g_a_to_b_kcal_per_mol": -22.0, "b_at_equilibrium": ">99"}
{"tautomer_a": "C=C(O)Oc1cccnc1CO", "tautomer_b": "CC(=O)Oc1cccnc1CO", "delta_h_a_to_b_kcal_per_mol": -24.3, "delta_g_a_to_b_kcal_per_mol": -25.8, "b_at_equilibrium": ">99"}
{"tautomer_a": "C=C(O)Oc1cccnc1N(C)C", "tautomer_b": "CC(=O)Oc1cccnc1N(C)C", "delta_h_a_to_b_kcal_per_mol": -22.2, "delta_g_a_to_b_kcal_per_mol": -23.7, "b_at_equilibrium": ">99"}
{"tautomer_a": "C=C(O)Oc1ncccc1OC(C)=O", "tautomer_b": "CC(=O)Oc1cccnc1OC(C)=O", "delta_h_a_to_b_kcal_per_mol": -21.7, "delta_g_a_to_b_kcal_per_mol": -22.3, "b_at_equilibrium": ">99"}
{"tautomer_a": "C=C(O)Oc1cccnc1OC(=C)O", "tautomer_b": "CC(=O)Oc1cccnc1OC(C)=O", "delta_h_a_to_b_kcal_per_mol": -47.2, "delta_g_a_to_b_kcal_per_mol": -48.2, "b_at_equilibrium": ">99"}
{"tautomer_a": "C=C(O)Oc1cccnc1OC(C)=O", "tautomer_b": "CC(=O)Oc1cccnc1OC(C)=O", "delta_h_a_to_b_kcal_per_mol": -21.5, "delta_g_a_to_b_kcal_per_mol": -22.6, "b_at_equilibrium": ">99"}
{"tautomer_a": "C=C(O)Oc1cccnc1S", "tautomer_b": "CC(=O)Oc1cccnc1S", "delta_h_a_to_b_kcal_per_mol": -24.8, "delta_g_a_to_b_kcal_per_mol": -25.2, "b_at_equilibrium": ">99"}
{"tautomer_a": "C=C(O)Oc1ccc[nH]c1=S", "tautomer_b": "CC(=O)Oc1cccnc1S", "delta_h_a_to_b_kcal_per_mol": -25.1, "delta_g_a_to_b_kcal_per_mol": -26.5, "b_at_equilibrium": ">99"}
{"tautomer_a": "CC(=O)Oc1ccc[nH]c1=S", "tautomer_b": "CC(=O)Oc1cccnc1S", "delta_h_a_to_b_kcal_per_mol": -1.0, "delta_g_a_to_b_kcal_per_mol": -1.7, "b_at_equilibrium": 94}
{"tautomer_a": "C=C(O)Oc1ncccc1C#N", "tautomer_b": "CC(=O)Oc1ncccc1C#N", "delta_h_a_to_b_kcal_per_mol": -21.9, "delta_g_a_to_b_kcal_per_mol": -22.9, "b_at_equilibrium": ">99"}